## Calculated conformers (isolated molecules, atoms numbered as in the SMILES, hydrogens last, ±0.4 kJ/mol)

### C=C[C@H](S/C=C\OC)C(N)=O

conformer: shape | ΔE (kJ/mol)
1: C1-C2-C3-S4 -113°; C2-C3-S4-C5 -168°; C3-S4-C5-C6 -42°; C5-C6-O7-C8 154°; C2-C3-C9-N10 68° | 0.00
2: C1-C2-C3-S4 -19°; C2-C3-S4-C5 -64°; C3-S4-C5-C6 -116°; C5-C6-O7-C8 176°; C2-C3-C9-N10 155° | 2.84
3: C1-C2-C3-S4 -104°; C2-C3-S4-C5 -67°; C3-S4-C5-C6 -113°; C5-C6-O7-C8 178°; C2-C3-C9-N10 167° | 6.78
4: C1-C2-C3-S4 -111°; C2-C3-S4-C5 99°; C3-S4-C5-C6 60°; C5-C6-O7-C8 177°; C2-C3-C9-N10 -159° | 7.80
5: C1-C2-C3-S4 -111°; C2-C3-S4-C5 -72°; C3-S4-C5-C6 174°; C5-C6-O7-C8 -173°; C2-C3-C9-N10 -172° | 7.93

### CC(C)c1ccc(N(C)[C@@]23CCC[C@H]2CCC3)cc1

1: C1-C2-C4-C5 -62°; C6-C7-N8-C9 177°; C7-N8-C10-C11 65° | 0.00
2: C1-C2-C4-C5 -111°; C6-C7-N8-C9 -125°; C7-N8-C10-C11 60° | 4.40
3: C1-C2-C4-C5 -117°; C6-C7-N8-C9 -54°; C7-N8-C10-C11 -63° | 5.92
4: C1-C2-C4-C5 -155°; C6-C7-N8-C9 -123°; C7-N8-C10-C11 -161° | 7.59

### CC(C)c1ccc(N(C)[C@@]23CCC[C@@H]2CCC3)cc1

1: C1-C2-C4-C5 116°; C6-C7-N8-C9 -39°; C7-N8-C10-C11 -59° | 0.00
2: C1-C2-C4-C5 -63°; C6-C7-N8-C9 73°; C7-N8-C10-C11 47° | 0.84
3: C1-C2-C4-C5 -64°; C6-C7-N8-C9 -98°; C7-N8-C10-C11 50° | 1.22
4: C1-C2-C4-C5 -66°; C6-C7-N8-C9 -135°; C7-N8-C10-C11 -155° | 1.49
5: C1-C2-C4-C5 -63°; C6-C7-N8-C9 -107°; C7-N8-C10-C11 51° | 4.72

### CO/C(CC1CCC1)=N/COC(F)(F)F

1: C1-O2-C3-C4 177°; O2-C3-C4-C5 -77°; C3-C4-C5-C6 69°; C3-N9-C10-O11 -66°; N9-C10-O11-C12 -178° | 0.00
2: C1-O2-C3-C4 179°; O2-C3-C4-C5 -63°; C3-C4-C5-C6 -173°; C3-N9-C10-O11 66°; N9-C10-O11-C12 88° | 2.02
3: C1-O2-C3-C4 178°; O2-C3-C4-C5 -86°; C3-C4-C5-C6 -46°; C3-N9-C10-O11 -167°; N9-C10-O11-C12 88° | 2.37
4: C1-O2-C3-C4 177°; O2-C3-C4-C5 -87°; C3-C4-C5-C6 67°; C3-N9-C10-O11 74°; N9-C10-O11-C12 82° | 2.74
5: C1-O2-C3-C4 -180°; O2-C3-C4-C5 72°; C3-C4-C5-C6 -68°; C3-N9-C10-O11 63°; N9-C10-O11-C12 91° | 3.07

### OC/C(Cc1ccncc1)=N/O

1: H13-O1-C2-C3 2°; O1-C2-C3-C4 176°; C2-C3-C4-C5 -81°; C3-C4-C5-C6 -61°; C3-N11-O12-H22 177°; hydrogen bond O1-H···N11 2.05 Å | 0.00
2: H13-O1-C2-C3 -3°; O1-C2-C3-C4 -177°; C2-C3-C4-C5 81°; C3-C4-C5-C6 67°; C3-N11-O12-H22 -177°; hydrogen bond O1-H···N11 2.05 Å | 0.05
3: H13-O1-C2-C3 -69°; O1-C2-C3-C4 -63°; C2-C3-C4-C5 -81°; C3-C4-C5-C6 115°; C3-N11-O12-H22 179° | 0.41
4: H13-O1-C2-C3 63°; O1-C2-C3-C4 50°; C2-C3-C4-C5 -91°; C3-C4-C5-C6 104°; C3-N11-O12-H22 178° | 2.61
5: H13-O1-C2-C3 -3°; O1-C2-C3-C4 -175°; C2-C3-C4-C5 -41°; C3-C4-C5-C6 105°; C3-N11-O12-H22 -179°; hydrogen bond O1-H···N11 2.03 Å | 3.37

### OC/C(Cc1ccncc1)=N\O

1: H13-O1-C2-C3 75°; O1-C2-C3-C4 -6°; C2-C3-C4-C5 -68°; C3-C4-C5-C6 -55°; C3-N11-O12-H22 -178° | 0.00
2: H13-O1-C2-C3 -61°; O1-C2-C3-C4 -116°; C2-C3-C4-C5 -62°; C3-C4-C5-C6 -60°; C3-N11-O12-H22 -180°; hydrogen bond O1-H···O12 2.13 Å | 0.46
3: H13-O1-C2-C3 61°; O1-C2-C3-C4 122°; C2-C3-C4-C5 -60°; C3-C4-C5-C6 158°; C3-N11-O12-H22 -179°; hydrogen bond O1-H···O12 2.05 Å | 1.54